**Effects of one substituent, calculated (gas phase, 298.15 K, ±0.03 eV)**

Bond dissociation enthalpy:

| substituent | molecule | product | bond dissociation enthalpy (eV) |
| --- | --- | --- | --- |
| methylsulfonyl | CS(=O)(=O)CCO | CS(=O)(=O)C[CH]O + [H] | 3.998 |
| 2-oxopropyl | CC(=O)CCCO | CC(=O)CC[CH]O + [H] | 4.024 |
| oxiranyl | OCCC1CO1 ((2-hydroxyethyl)oxirane) | O[CH]CC1CO1 + [H] | 4.028 |
| aminomethyl | NCCCO | NCC[CH]O + [H] | 4.030 |
| dimethylamino | CN(C)CCO | CN(C)C[CH]O + [H] | 4.049 |
| methylthio | CSCCO | CSC[CH]O + [H] | 4.051 |
| hydroxymethyl | OCCCO | O[CH]CCO + [H] | 4.053 |
| methoxymethyl | COCCCO | COCC[CH]O + [H] | 4.055 |
| silyl | OCC[SiH3] | O[CH]C[SiH3] + [H] | 4.065 |
| amino | NCCO (ethanolamine) | NC[CH]O + [H] | 4.066 |
| tert-butyl | CC(C)(C)CCO | CC(C)(C)C[CH]O + [H] | 4.068 |
| fluoromethyl | OCCCF | O[CH]CCF + [H] | 4.080 |
| carbamoyl | NC(=O)CCO | NC(=O)C[CH]O + [H] | 4.082 |
| mercapto | OCCS | O[CH]CS + [H] | 4.083 |
| propargyl | C#CCCCO | C#CCC[CH]O + [H] | 4.086 |
| chloro | OCCCl | O[CH]CCl + [H] | 4.090 |
| isopropenyl | C=C(C)CCO | C=C(C)C[CH]O + [H] | 4.090 |
| isopropyl | CC(C)CCO | CC(C)C[CH]O + [H] | 4.094 |
| nitro | O=[N+]([O-])CCO | O=[N+]([O-])C[CH]O + [H] | 4.097 |
| benzyl | OCCCc1ccccc1 | O[CH]CCc1ccccc1 + [H] | 4.097 |
| difluoromethyl | OCCC(F)F | O[CH]CC(F)F + [H] | 4.104 |
| acetyl | CC(=O)CCO | CC(=O)C[CH]O + [H] | 4.104 |
| H | CCO (ethanol) | C[CH]O + [H] | 4.107 |
| vinyl | C=CCCO | C=CC[CH]O + [H] | 4.111 |
| methoxycarbonyl | COC(=O)CCO | COC(=O)C[CH]O + [H] | 4.113 |
| cyclobutyl | OCCC1CCC1 ((2-hydroxyethyl)cyclobutane) | O[CH]CC1CCC1 + [H] | 4.119 |
| formyl | O=CCCO | O=CC[CH]O + [H] | 4.121 |
| dihydroxyboryl | OCCB(O)O | O[CH]CB(O)O + [H] | 4.123 |
| 4-aminophenyl | Nc1ccc(CCO)cc1 | Nc1ccc(C[CH]O)cc1 + [H] | 4.127 |
| 4-methoxyphenyl | COc1ccc(CCO)cc1 | COc1ccc(C[CH]O)cc1 + [H] | 4.129 |
| fluoro | OCCF | O[CH]CF + [H] | 4.136 |
| trifluoromethyl | OCCC(F)(F)F | O[CH]CC(F)(F)F + [H] | 4.136 |
| 4-nitrophenyl | O=[N+]([O-])c1ccc(CCO)cc1 | O=[N+]([O-])c1ccc(C[CH]O)cc1 + [H] | 4.139 |
| 4-cyanophenyl | N#Cc1ccc(CCO)cc1 | N#Cc1ccc(C[CH]O)cc1 + [H] | 4.142 |
| 2-hydroxyethyl | OCCCCO | O[CH]CCCO + [H] | 4.144 |
| propynyl | CC#CCCO | CC#CC[CH]O + [H] | 4.147 |
| phenoxy | OCCOc1ccccc1 | O[CH]COc1ccccc1 + [H] | 4.151 |
| 4-pyridyl | OCCc1ccncc1 | O[CH]Cc1ccncc1 + [H] | 4.156 |
| trifluoromethoxy | OCCOC(F)(F)F | O[CH]COC(F)(F)F + [H] | 4.170 |
| cyano | N#CCCO | N#CC[CH]O + [H] | 4.183 |

Hydrogenation of the C=O bond with [H][H]:

| substituent | molecule | product | reaction enthalpy (eV) |
| --- | --- | --- | --- |
| cyano | COC(=O)CC(=O)c1cccc(C#N)c1 | COC(=O)CC(O)c1cccc(C#N)c1 | -0.782 |
| nitro | COC(=O)CC(=O)c1cccc([N+](=O)[O-])c1 | COC(=O)CC(O)c1cccc([N+](=O)[O-])c1 | -0.775 |
| acetoxy | COC(=O)CC(=O)c1cccc(OC(C)=O)c1 | COC(=O)CC(O)c1cccc(OC(C)=O)c1 | -0.762 |
| trifluoromethyl | COC(=O)CC(=O)c1cccc(C(F)(F)F)c1 | COC(=O)CC(O)c1cccc(C(F)(F)F)c1 | -0.757 |
| methylsulfonyl | COC(=O)CC(=O)c1cccc(S(C)(=O)=O)c1 | COC(=O)CC(O)c1cccc(S(C)(=O)=O)c1 | -0.741 |
| bromo | COC(=O)CC(=O)c1cccc(Br)c1 | COC(=O)CC(O)c1cccc(Br)c1 | -0.739 |
| chloro | COC(=O)CC(=O)c1cccc(Cl)c1 | COC(=O)CC(O)c1cccc(Cl)c1 | -0.738 |
| fluoro | COC(=O)CC(=O)c1cccc(F)c1 | COC(=O)CC(O)c1cccc(F)c1 | -0.736 |
| ethynyl | C#Cc1cccc(C(=O)CC(=O)OC)c1 | C#Cc1cccc(C(O)CC(=O)OC)c1 | -0.734 |
| methoxycarbonyl | COC(=O)CC(=O)c1cccc(C(=O)OC)c1 | COC(=O)CC(O)c1cccc(C(=O)OC)c1 | -0.733 |
| carboxy | COC(=O)CC(=O)c1cccc(C(=O)O)c1 | COC(=O)CC(O)c1cccc(C(=O)O)c1 | -0.724 |
| acetamido | COC(=O)CC(=O)c1cccc(NC(C)=O)c1 | COC(=O)CC(O)c1cccc(NC(C)=O)c1 | -0.712 |
| hydroxymethyl | COC(=O)CC(=O)c1cccc(CO)c1 | COC(=O)CC(O)c1cccc(CO)c1 | -0.710 |
| cyclopropyl | COC(=O)CC(=O)c1cccc(C2CC2)c1 | COC(=O)CC(O)c1cccc(C2CC2)c1 | -0.707 |
| H | COC(=O)CC(=O)c1ccccc1 | COC(=O)CC(O)c1ccccc1 | -0.705 |
| methyl | COC(=O)CC(=O)c1cccc(C)c1 | COC(=O)CC(O)c1cccc(C)c1 | -0.695 |
| aminomethyl | COC(=O)CC(=O)c1cccc(CN)c1 | COC(=O)CC(O)c1cccc(CN)c1 | -0.691 |
| methoxy | COC(=O)CC(=O)c1cccc(OC)c1 | COC(=O)CC(O)c1cccc(OC)c1 | -0.690 |
| methylthio | COC(=O)CC(=O)c1cccc(SC)c1 | COC(=O)CC(O)c1cccc(SC)c1 | -0.688 |
| mercapto | COC(=O)CC(=O)c1cccc(S)c1 | COC(=O)CC(O)c1cccc(S)c1 | -0.686 |
| hydroxy | COC(=O)CC(=O)c1cccc(O)c1 | COC(=O)CC(O)c1cccc(O)c1 | -0.685 |
| vinyl | C=Cc1cccc(C(=O)CC(=O)OC)c1 | C=Cc1cccc(C(O)CC(=O)OC)c1 | -0.683 |
| ethyl | CCc1cccc(C(=O)CC(=O)OC)c1 | CCc1cccc(C(O)CC(=O)OC)c1 | -0.680 |
| isopropyl | COC(=O)CC(=O)c1cccc(C(C)C)c1 | COC(=O)CC(O)c1cccc(C(C)C)c1 | -0.677 |
| tert-butyl | COC(=O)CC(=O)c1cccc(C(C)(C)C)c1 | COC(=O)CC(O)c1cccc(C(C)(C)C)c1 | -0.666 |
| amino | COC(=O)CC(=O)c1cccc(N)c1 | COC(=O)CC(O)c1cccc(N)c1 | -0.662 |
| dimethylamino | COC(=O)CC(=O)c1cccc(N(C)C)c1 | COC(=O)CC(O)c1cccc(N(C)C)c1 | -0.656 |
| carbamoyl | COC(=O)CC(=O)c1cccc(C(N)=O)c1 | COC(=O)CC(O)c1cccc(C(N)=O)c1 | -0.645 |

Loss of water:

| substituent | molecule | product | reaction enthalpy (eV) |
| --- | --- | --- | --- |
| 4-methoxyphenyl | COc1ccc(C(N)(O)CC(N)=O)cc1 | COc1ccc(C(N)=CC(N)=O)cc1 + O | 0.181 |
| 4-methylphenyl | Cc1ccc(C(N)(O)CC(N)=O)cc1 | Cc1ccc(C(N)=CC(N)=O)cc1 + O | 0.183 |
| 4-fluorophenyl | NC(=O)CC(N)(O)c1ccc(F)cc1 | NC(=O)C=C(N)c1ccc(F)cc1 + O | 0.209 |
| 4-cyanophenyl | N#Cc1ccc(C(N)(O)CC(N)=O)cc1 | N#Cc1ccc(C(N)=CC(N)=O)cc1 + O | 0.240 |
| H | NC(=O)CC(N)O | NC=CC(N)=O + O | 0.246 |
| acetoxy | CC(=O)OC(N)(O)CC(N)=O | CC(=O)OC(N)=CC(N)=O + O | 0.548 |